# Geometry (computed, gas phase, Å, at the energy minimum)

## C=CC/N=C\CSC, C6H11NS

19
C=CC/N=C\CSC
C 1.32 -0.46 0.49
H -2.05 0.85 -1.04
C 1.01 -1.95 -1.81
S 2.25 -1.62 -0.55
H -1.18 -0.52 -0.38
H 0.43 -0.93 0.88
C -1.30 0.57 -0.30
H -0.24 2.09 1.79
C -1.20 1.64 1.98
H -1.66 1.82 2.94
H -2.79 0.47 1.29
H 1.93 1.37 -0.56
H 1.99 -0.24 1.32
H 0.15 -2.46 -1.39
C -1.82 0.89 1.07
C 1.04 0.81 -0.27
H 1.48 -2.59 -2.55
N -0.08 1.28 -0.64
H 0.70 -1.02 -2.30

Rotational constants (GHz): 3.455, 0.878, 0.821

## C=C[C@@H](CSC)C(=O)NCC, C8H15NOS

26
C=C[C@@H](CSC)C(=O)NCC
H 1.44 -0.59 -1.92
C 0.31 0.45 0.27
O 1.31 1.16 0.25
H -1.59 0.12 -0.35
H 3.06 -0.60 -1.19
H -2.03 -0.94 2.72
H -2.87 -2.24 1.71
S 1.78 -2.51 -0.46
C -0.85 1.86 -1.35
C 0.25 -0.77 1.20
H 2.40 -0.89 1.19
H -2.26 2.97 -0.14
H 0.13 2.01 -1.78
H -0.96 -2.31 0.19
C -2.01 -1.60 1.86
H 0.24 -0.34 2.20
H 1.59 -2.31 1.86
C -0.97 -1.63 1.03
C -1.28 3.10 -0.58
H 2.67 -1.74 -2.49
C 2.28 -1.22 -1.62
H -1.55 1.64 -2.15
H -1.31 3.96 -1.24
C 1.55 -1.57 1.07
N -0.77 0.68 -0.50
H -0.56 3.30 0.22

Rotational constants (GHz): 1.194, 0.666, 0.505

## CS(=O)(=O)CC(=O)Cc1ccncc1, C9H11NO3S

25
CS(=O)(=O)CC(=O)Cc1ccncc1
O 0.12 2.34 2.55
H 0.93 0.79 0.45
H -1.05 -0.84 3.44
H -1.70 -0.73 -0.18
C -0.73 0.16 3.69
H 1.54 -0.03 1.91
O -1.74 1.10 1.48
C 0.90 -1.09 -2.32
C 0.67 0.14 1.28
C -0.49 0.80 -1.93
N 1.13 0.86 -3.70
H 0.20 0.15 4.25
S -0.51 1.10 2.22
H -0.95 -2.25 -0.66
H -0.12 2.43 -3.28
H 1.23 -2.10 -2.10
C 0.16 1.43 -2.99
H -1.27 1.32 -1.39
O 0.24 -2.18 1.51
C -0.76 -1.21 -0.43
C -0.12 -0.49 -1.58
H -1.51 0.69 4.25
C 0.08 -1.19 0.84
H 2.28 -0.83 -3.95
C 1.49 -0.38 -3.36

Rotational constants (GHz): 1.198, 0.377, 0.323